Reaction thermochemistry (calculated, isolated molecules, 298.15 K, ±3 kJ/mol):

reaction,reaction enthalpy (kJ/mol)
COC(=O)C1CCN(C(=O)O)C1 + CO ⇌ COC(=O)C1CCN(C(=O)OC)C1 + O,-17
COC(=O)C1CCN(C(=O)O)C1 + C ⇌ CC1CCN(C(=O)O)C1 + COC=O,34
COC(=O)C1CCN(C(=O)O)C1 + CN ⇌ CNC(=O)N1CCC(C(=O)OC)C1 + O,-13
COC(=O)C1CCN(C(=O)O)C1 + O ⇌ CO + O=C(O)C1CCN(C(=O)O)C1,22
COC(=O)C1CCN(C(=O)OC)C1 + O ⇌ CO + COC(=O)N1CCC(C(=O)O)C1,22
COC(=O)C1CCN(C(=O)OC)C1 + C ⇌ COC(=O)N1CCC(C)C1 + COC=O,34
COC(=O)C1CCN(C(=O)OC)C1 + O ⇌ CO + COC(=O)C1CCN(C(=O)O)C1,17
COC(=O)C1CCN(C(=O)OC)C1 + ClCl ⇌ COC(=O)N1CCC(C(=O)OCCl)C1 + Cl,-117